# Calculated conformers of C=CCC[C@H](N)COC (isolated molecules, atoms numbered as in the SMILES, hydrogens last, ±0.4 kJ/mol)

| conformer | shape | energy above the lowest (kJ/mol) |
| --- | --- | --- |
| 1 | C1-C2-C3-C4 -123°; C2-C3-C4-C5 59°; C3-C4-C5-N6 179°; C4-C5-N6-H18 -64°; C4-C5-C7-O8 57° | 0.0 |
| 2 | C1-C2-C3-C4 -119°; C2-C3-C4-C5 -170°; C3-C4-C5-N6 63°; C4-C5-N6-H18 67°; C4-C5-C7-O8 -174° | 0.2 |
| 3 | C1-C2-C3-C4 -119°; C2-C3-C4-C5 175°; C3-C4-C5-N6 -175°; C4-C5-N6-H18 -177°; C4-C5-C7-O8 -179° | 0.3 |
| 4 | C1-C2-C3-C4 -117°; C2-C3-C4-C5 175°; C3-C4-C5-N6 -177°; C4-C5-N6-H18 52°; C4-C5-C7-O8 58° | 1.0 |
| 5 | C1-C2-C3-C4 0°; C2-C3-C4-C5 179°; C3-C4-C5-N6 -65°; C4-C5-N6-H18 -72°; C4-C5-C7-O8 63° | 1.8 |